Calculated positions (Å), relaxed molecules. Atoms in the order of the SMILES, hydrogens last

atom x y z
C1 -2.203 0.346 -0.015
C2 -1.636 0.834 1.101
C3 -0.800 1.847 0.342
C4 -1.441 1.288 -0.923
C5 0.053 1.143 -0.690
C6 0.716 -0.151 -0.418
C7 1.406 -0.530 0.699
C8 1.934 -1.848 0.608
C9 1.631 -2.447 -0.580
S10 0.702 -1.415 -1.584
H11 -2.814 -0.518 -0.224
H12 -1.621 0.514 2.131
H13 -0.661 2.891 0.575
H14 -1.826 1.863 -1.749
H15 0.632 1.829 -1.302
H16 1.524 0.119 1.554
H17 2.506 -2.328 1.387
H18 1.894 -3.437 -0.914

Bonds of each atom but hydrogen, with their lengths:
C1: C2 1.344, C4 1.514, H11 1.079
C2: C1 1.344, C3 1.517, H12 1.079
C3: C2 1.517, C4 1.524, C5 1.513, H13 1.079
C4: C1 1.514, C3 1.524, C5 1.519, H14 1.078
C5: C3 1.513, C4 1.519, C6 1.479, H15 1.086
C6: C5 1.479, C7 1.367, S10 1.720
C7: C6 1.367, C8 1.423, H16 1.080
C8: C7 1.423, C9 1.365, H17 1.079
C9: C8 1.365, S10 1.713, H18 1.077
S10: C6 1.720, C9 1.713

Double bond: C1=C2
Aromatic bonds: C6:C7, C6:S10, C7:C8, C8:C9, C9:S10

SMILES: C1=C[C@@H]2[C@H]1[C@@H]2c1cccs1

atom x y z
Cl1 -2.265 0.762 2.127
C2 -1.405 1.200 0.627
C3 0.041 0.731 0.699
C4 0.204 -0.756 0.807
C5 0.702 -1.447 -0.214
C6 0.996 -0.760 -1.509
O7 0.320 0.482 -1.581
O8 0.763 1.238 -0.417
H9 -1.922 0.730 -0.201
H10 -1.443 2.280 0.532
H11 0.530 1.217 1.546
H12 -0.071 -1.228 1.739
H13 0.886 -2.511 -0.141
H14 0.593 -1.322 -2.353
H15 2.069 -0.616 -1.663

Bonds of each atom but hydrogen, with their lengths:
Cl1: C2 1.784
C2: Cl1 1.784, C3 1.522, H9 1.083, H10 1.085
C3: C2 1.522, C4 1.500, O8 1.423, H11 1.092
C4: C3 1.500, C5 1.330, H12 1.080
C5: C4 1.330, C6 1.495, H13 1.082
C6: C5 1.495, O7 1.416, H14 1.091, H15 1.094
O7: C6 1.416, O8 1.457
O8: C3 1.423, O7 1.457

Double bond: C4=C5

SMILES: ClC[C@H]1C=CCOO1